## Bond dissociation enthalpies, calculated (gas phase, 298.15 K, from a machine-learned potential, ±2 kJ/mol)

### CN(C)C1CC(C=O)C(=O)O1

| bond | radicals formed | bond dissociation enthalpy (kJ/mol) |
| --- | --- | --- |
| C-N | methyl radical ([CH3]) + C[N]C1CC(C=O)C(=O)O1 | 343.3 |
| C-N | C[N]C + O=CC1C[CH]OC1=O | 353.0 |
| C-C | CN(C)C1C[CH]C(=O)O1 + formyl radical ([CH]=O) | 322.5 |
| C-H | [CH2]N(C)C1CC(C=O)C(=O)O1 + hydrogen atom ([H]) | 393.9 |
| C-H | CN(C)[C]1CC(C=O)C(=O)O1 + hydrogen atom ([H]) | 397.5 |
| C-H | CN(C)C1[CH]C(C=O)C(=O)O1 + hydrogen atom ([H]) | 414.5 |
| C-H | CN(C)C1C[C](C=O)C(=O)O1 + hydrogen atom ([H]) | 366.8 |
| C-H | CN(C)C1CC([C]=O)C(=O)O1 + hydrogen atom ([H]) | 386.3 |

### CN(C)C1CC(C=O)OC1=O

| bond | radicals formed | bond dissociation enthalpy (kJ/mol) |
| --- | --- | --- |
| C-N | methyl radical ([CH3]) + C[N]C1CC(C=O)OC1=O | 331.4 |
| C-N | C[N]C + O=CC1C[CH]C(=O)O1 | 311.5 |
| C-C | CN(C)C1C[CH]OC1=O + formyl radical ([CH]=O) | 338.6 |
| C-H | [CH2]N(C)C1CC(C=O)OC1=O + hydrogen atom ([H]) | 397.2 |
| C-H | CN(C)[C]1CC(C=O)OC1=O + hydrogen atom ([H]) | 336.1 |
| C-H | CN(C)C1[CH]C(C=O)OC1=O + hydrogen atom ([H]) | 418.3 |
| C-H | CN(C)C1C[C](C=O)OC1=O + hydrogen atom ([H]) | 356.0 |
| C-H | CN(C)C1CC([C]=O)OC1=O + hydrogen atom ([H]) | 385.1 |